**Effects of one substituent (computed, gas phase, 298.15 K, ±2 kJ/mol)**

Deprotonation enthalpy:

substituent	molecule	product	deprotonation enthalpy (kJ/mol)
mercapto	O=C(CS)Cc1ccccc1	O=C([CH-]S)Cc1ccccc1	1471
nitro	O=C(Cc1ccccc1)C[N+](=O)[O-]	O=C([CH-][N+](=O)[O-])Cc1ccccc1	1375
cyclopropyl	O=C(Cc1ccccc1)CC1CC1	O=C([CH-]C1CC1)Cc1ccccc1	1507
methoxycarbonyl	COC(=O)CC(=O)Cc1ccccc1	COC(=O)[CH-]C(=O)Cc1ccccc1	1416
cyano	N#CCC(=O)Cc1ccccc1	N#C[CH-]C(=O)Cc1ccccc1	1397
dimethylamino	CN(C)CC(=O)Cc1ccccc1	CN(C)[CH-]C(=O)Cc1ccccc1	1509
2-furyl	O=C(Cc1ccccc1)Cc1ccco1	O=C([CH-]c1ccco1)Cc1ccccc1	1462
vinyl	C=CCC(=O)Cc1ccccc1	C=C[CH-]C(=O)Cc1ccccc1	1457

Proton affinity:

substituent	molecule	product	proton affinity (kJ/mol)
H	NC(=O)NC1CCC1	NC(=[OH+])NC1CCC1	911
formyl	O=CNC(=O)NC1CCC1	O=CNC(=[OH+])NC1CCC1	884
dimethylamino	CN(C)NC(=O)NC1CCC1	CN(C)NC(=[OH+])NC1CCC1	944
propynyl	CC#CNC(=O)NC1CCC1	CC#CNC(=[OH+])NC1CCC1	908
4-chlorophenyl	O=C(Nc1ccc(Cl)cc1)NC1CCC1	[OH+]=C(Nc1ccc(Cl)cc1)NC1CCC1	921
benzyl	O=C(NCc1ccccc1)NC1CCC1	[OH+]=C(NCc1ccccc1)NC1CCC1	945